Bonds broken and formed, calculated (gas phase, 298.15 K, bond dissociation enthalpies in kJ/mol, from a machine-learned potential, ±2 kJ/mol)

N#CCCC(=O)c1cccs1 + O -> N#CCCO + O=Cc1cccs1
Broken: C-C in N#CCCC(=O)c1cccs1 358.4, O-H in O 496.4
Formed: C-O in N#CCCO 400.0, C-H in O=Cc1cccs1 377.6
ΔH = 854.8 - 777.6 = 77.2 kJ/mol

Nc1ccc(C(F)(F)F)nn1 + ClCl -> FC(F)(F)c1ccc(Cl)nn1 + NCl
Broken: C-N in Nc1ccc(C(F)(F)F)nn1 453.7, Cl-Cl in ClCl 242.0
Formed: C-Cl in FC(F)(F)c1ccc(Cl)nn1 389.5, N-Cl in NCl 256.4
ΔH = 695.7 - 645.9 = 49.8 kJ/mol

COC(=O)C(=O)C(=O)CF + O -> COC(=O)C(=O)C(=O)CO + F
Broken: C-F in COC(=O)C(=O)C(=O)CF 418.2, O-H in O 496.4
Formed: C-O in COC(=O)C(=O)C(=O)CO 362.9, F-H in F 570.3
ΔH = 914.6 - 933.2 = -18.6 kJ/mol